Tautomers, calculated (gas phase, 298.15 K, ±0.5 kcal/mol):

tautomer A: tautomer B; ΔH (A to B) (kcal/mol); ΔG (A to B) (kcal/mol)
CSC1CCCC1N=C(C)O: CSC1CCCC1NC(C)=O; -12.7; -14.1
C=C(O)NC1CCCC1SC: CSC1CCCC1NC(C)=O; -25.4; -26.4